Computed bonds broken and formed (isolated molecules, 298.15 K, bond dissociation enthalpies in kJ/mol, ±2 kJ/mol)

O=C1CC(c2ccccc2)CCN1 + Cl (hydrogen chloride) → O=C1CC(c2ccccc2Cl)CCN1 + [H][H] (hydrogen)
Broken: C-H in O=C1CC(c2ccccc2)CCN1 468.9, Cl-H in Cl (hydrogen chloride) 431.1
Formed: C-Cl in O=C1CC(c2ccccc2Cl)CCN1 400.1, H-H in [H][H] (hydrogen) 435.4
ΔH = 900.0 - 835.5 = 64.5 kJ/mol

O=C1CCCCN1Br + C (methane) → CC1CCN(Br)C(=O)C1 + [H][H] (hydrogen)
Broken: C-H in O=C1CCCCN1Br 415.4, C-H in C (methane) 438.0
Formed: C-C in CC1CCN(Br)C(=O)C1 375.0, H-H in [H][H] (hydrogen) 435.4
ΔH = 853.4 - 810.4 = 43.0 kJ/mol